# Bond lengths and angles of CC(=O)Cn1cccc1, calculated (gas phase, atoms numbered as in the SMILES, hydrogens last)

bond	length (Å)
C1-C2	1.503
C2=O3	1.209
C2-C4	1.529
C4-N5	1.440
N5:C6	1.370
C6:C7	1.374
C7:C8	1.420
C8:C9	1.374
C9:N5	1.371

angle	value (degrees)
C1-C2-O3	123.2
C1-C2-C4	117.7
O3-C2-C4	119.1
C2-C4-N5	113.9
C4-N5-C6	125.8
C4-N5-C9	124.3
C6-N5-C9	109.0
N5-C6-C7	108.3
C6-C7-C8	107.1
C7-C8-C9	107.2
C8-C9-N5	108.3